Bonds broken and formed (calculated, gas phase, 298.15 K, bond dissociation enthalpies in kJ/mol, from a machine-learned potential, ±2 kJ/mol)

OCc1cccc(CCl)c1 + F → OCF + ClCc1ccccc1: ΔH 25.9 kJ/mol
  broken: C-C in OCc1cccc(CCl)c1 415.6, F-H in F 570.3
  formed: C-F in OCF 487.8, C-H in ClCc1ccccc1 472.2

Oc1cccc(CCl)c1 + Br → ClCBr + Oc1ccccc1: ΔH 44.1 kJ/mol
  broken: C-C in Oc1cccc(CCl)c1 421.1, Br-H in Br 364.7
  formed: C-Br in ClCBr 270.5, C-H in Oc1ccccc1 471.2